## Computed reaction thermochemistry (isolated molecules, 298.15 K, ±0.02 to 0.05 eV)

reaction: type, reaction enthalpy (eV), Gibbs energy of reaction (eV)
ClC1C=CCCC1 + Br (hydrogen bromide) -> ClC1CCCCC1Br: reverse of the loss of hydrogen bromide, -0.767, -0.275
ClC1=CCCCC1 + Br (hydrogen bromide) -> ClC1CCCCC1Br: reverse of the loss of hydrogen bromide, -0.748, -0.252
ClC1CCCC(Br)C1Cl + Cl (hydrogen chloride) -> ClC1CCCCC1Br + ClCl (chlorine): reverse of the chlorination of a saturated carbon, 1.255, 1.227
NC1CCCCC1Cl + Br (hydrogen bromide) -> ClC1CCCCC1Br + N (ammonia): reverse of the exchange of bromine for amino, -0.142, -0.161
C#Cc1cccc2[nH]cnc12 + Cc1c2c(cc3cccnc13)CC2 -> C(#Cc1cccc2[nH]cnc12)c1c2c(cc3cccnc13)CC2 + C (methane): reverse of the exchange of groups with methane, -0.347, -0.215
ClC1Cc2cc3cccnc3c(C#Cc3cccc4[nH]cnc34)c21 + Cl (hydrogen chloride) -> C(#Cc1cccc2[nH]cnc12)c1c2c(cc3cccnc13)CC2 + ClCl (chlorine): reverse of the chlorination of a saturated carbon, 1.245, 1.217
Clc1ccc2cc3c(c(C#Cc4cccc5[nH]cnc45)c2n1)CC3 + Cl (hydrogen chloride) -> C(#Cc1cccc2[nH]cnc12)c1c2c(cc3cccnc13)CC2 + ClCl (chlorine): reverse of the chlorination of the aromatic ring, 1.380, 1.353
Clc1nc2c(C#Cc3c4c(cc5cccnc35)CC4)cccc2[nH]1 + Cl (hydrogen chloride) -> C(#Cc1cccc2[nH]cnc12)c1c2c(cc3cccnc13)CC2 + ClCl (chlorine): reverse of the chlorination of the aromatic ring, 1.223, 1.192
O=C(CBr)C(Br)C(O)Br -> O=C(C=CO)CBr + BrBr (bromine): reverse of the addition of bromine to the C=C bond, 0.668, 0.171
N#CC(O)(C=CO)CBr -> O=C(C=CO)CBr + C#N (hydrogen cyanide): reverse of the addition of hydrogen cyanide to the carbonyl group, 0.091, -0.398
OC=CC(O)CBr -> O=C(C=CO)CBr + [H][H] (hydrogen): reverse of the hydrogenation of the C=O bond, 0.412, 0.029
O=C(C=CO)C(Cl)Br + Cl (hydrogen chloride) -> O=C(C=CO)CBr + ClCl (chlorine): reverse of the chlorination of a saturated carbon, 1.073, 1.046